Calculated vibrations (isolated molecules, harmonic):

CC(C)(C)[C@]12CCN[C@@H]1CN[C@@H](OC(F)(F)F)C2, C12H21F3N2O:

Vibrational wavenumbers, cm⁻¹: 29, 38, 53, 64, 128, 148, 176, 179, 194, 230, 240, 276, 288, 314, 327, 349, 364, 374, 393, 401, 433, 437, 458, 465, 530, 552, 570, 596, 609, 635, 667, 676, 686, 753, 782, 824, 852, 887, 896, 922, 943, 952, 952, 955, 960, 984, 1001, 1036, 1047, 1065, 1082, 1102, 1121, 1141, 1157, 1179, 1194, 1219, 1229, 1239, 1245, 1250, 1259, 1264, 1265, 1286, 1310, 1321, 1334, 1357, 1373, 1404, 1406, 1408, 1411, 1430, 1437, 1456, 1463, 1480, 1481, 1488, 1492, 1500, 1512, 1519, 1524, 1528, 1540, 1545, 2944, 3013, 3021, 3035, 3040, 3045, 3066, 3077, 3079, 3081, 3101, 3106, 3110, 3114, 3121, 3134, 3145, 3147, 3153, 3526, 3600
Zero-point energy: 881 kJ/mol
Entropy at 298.15 K (vibrations below 60 cm^-1 counted as 60): 548.6 J/(mol K)
Rotational constants (GHz): 0.798, 0.256, 0.240

CC(C)(C)[C@]12CCN[C@H]1OCNC2, C10H20N2O:

Vibrational wavenumbers, cm⁻¹: 81, 139, 146, 202, 227, 252, 281, 288, 298, 326, 335, 357, 379, 395, 402, 430, 446, 468, 534, 590, 649, 696, 736, 817, 829, 842, 881, 910, 925, 948, 950, 954, 966, 987, 1017, 1025, 1038, 1051, 1058, 1105, 1131, 1138, 1175, 1196, 1209, 1230, 1251, 1264, 1266, 1276, 1296, 1305, 1324, 1363, 1367, 1388, 1400, 1405, 1408, 1412, 1431, 1456, 1483, 1489, 1495, 1497, 1502, 1508, 1511, 1517, 1521, 1530, 1539, 2999, 3030, 3031, 3036, 3039, 3048, 3052, 3066, 3078, 3098, 3100, 3105, 3108, 3114, 3116, 3118, 3129, 3147, 3527, 3554
Zero-point energy: 794 kJ/mol
Entropy at 298.15 K (vibrations below 60 cm^-1 counted as 60): 442.0 J/(mol K)
Rotational constants (GHz): 1.147, 0.787, 0.633

CC(C)(C)[C@]12CCN[C@@H]1OCNC2, C10H20N2O:

Vibrational wavenumbers, cm⁻¹: 44, 152, 198, 216, 235, 261, 294, 305, 321, 331, 352, 375, 400, 416, 420, 440, 473, 493, 557, 606, 648, 664, 705, 774, 816, 843, 895, 922, 935, 944, 948, 961, 968, 977, 1004, 1037, 1040, 1051, 1086, 1111, 1133, 1144, 1176, 1196, 1208, 1232, 1239, 1255, 1261, 1265, 1297, 1318, 1342, 1361, 1367, 1396, 1402, 1403, 1411, 1431, 1448, 1463, 1484, 1487, 1492, 1498, 1503, 1506, 1512, 1519, 1524, 1532, 1545, 2816, 3010, 3024, 3028, 3029, 3038, 3043, 3057, 3095, 3097, 3102, 3104, 3116, 3125, 3128, 3145, 3148, 3153, 3537, 3582
Zero-point energy: 795 kJ/mol
Entropy at 298.15 K (vibrations below 60 cm^-1 counted as 60): 436.2 J/(mol K)
Rotational constants (GHz): 1.029, 0.889, 0.693

CC(C)(C)[C@]12CCN[C@H]3CCS[C@]31C[C@@H](Cl)[C@H]2Br, C14H23BrClNS:

Vibrational wavenumbers, cm⁻¹: 55, 75, 84, 121, 137, 150, 164, 182, 194, 228, 250, 274, 290, 305, 321, 322, 346, 356, 386, 392, 413, 434, 435, 470, 480, 510, 523, 540, 591, 611, 630, 649, 708, 737, 759, 763, 774, 821, 853, 888, 899, 913, 930, 938, 945, 953, 966, 974, 992, 1020, 1027, 1045, 1050, 1060, 1102, 1115, 1123, 1138, 1159, 1167, 1191, 1200, 1219, 1226, 1231, 1241, 1246, 1260, 1275, 1294, 1303, 1310, 1316, 1328, 1342, 1346, 1358, 1380, 1390, 1407, 1409, 1439, 1486, 1489, 1491, 1496, 1503, 1508, 1511, 1514, 1532, 1535, 1536, 1542, 3033, 3039, 3047, 3054, 3058, 3062, 3066, 3091, 3097, 3101, 3103, 3104, 3113, 3121, 3126, 3128, 3138, 3140, 3143, 3148, 3168, 3175, 3520
Zero-point energy: 935 kJ/mol
Entropy at 298.15 K (vibrations below 60 cm^-1 counted as 60): 552.2 J/(mol K)
Rotational constants (GHz): 0.365, 0.292, 0.245

CC(C)(C)[C@]12CCN[C@H]3CCS[C@@]31C[C@@H](Cl)[C@H]2Br, C14H23BrClNS:

Vibrational wavenumbers, cm⁻¹: 48, 56, 87, 126, 147, 163, 168, 174, 188, 205, 252, 274, 282, 289, 312, 325, 330, 363, 370, 398, 404, 411, 435, 440, 465, 487, 529, 537, 560, 576, 627, 666, 696, 712, 755, 789, 812, 828, 834, 888, 922, 938, 946, 951, 961, 964, 988, 992, 1014, 1029, 1048, 1051, 1056, 1077, 1087, 1108, 1119, 1129, 1167, 1176, 1195, 1218, 1224, 1236, 1243, 1247, 1260, 1277, 1282, 1287, 1300, 1310, 1316, 1337, 1348, 1360, 1387, 1392, 1398, 1403, 1415, 1433, 1475, 1485, 1493, 1497, 1501, 1504, 1510, 1515, 1517, 1525, 1530, 1539, 2987, 3035, 3036, 3038, 3043, 3058, 3076, 3077, 3079, 3090, 3100, 3105, 3106, 3113, 3118, 3122, 3130, 3132, 3137, 3141, 3147, 3148, 3526
Zero-point energy: 934 kJ/mol
Entropy at 298.15 K (vibrations below 60 cm^-1 counted as 60): 556.1 J/(mol K)
Rotational constants (GHz): 0.411, 0.256, 0.216

CC(C)(C)[C@]12CCNC[C@H]1CC2, C11H21N:

Vibrational wavenumbers, cm⁻¹: 79, 142, 181, 196, 226, 262, 274, 293, 312, 334, 350, 370, 376, 386, 415, 461, 490, 517, 577, 657, 670, 783, 809, 817, 834, 879, 900, 946, 948, 952, 956, 957, 978, 1003, 1013, 1039, 1059, 1065, 1097, 1108, 1166, 1174, 1184, 1216, 1239, 1249, 1256, 1259, 1265, 1278, 1284, 1322, 1356, 1360, 1372, 1384, 1400, 1401, 1406, 1428, 1477, 1482, 1484, 1489, 1493, 1496, 1497, 1503, 1508, 1515, 1520, 1527, 3017, 3021, 3027, 3030, 3034, 3047, 3055, 3060, 3068, 3074, 3076, 3093, 3099, 3100, 3105, 3107, 3112, 3116, 3117, 3125, 3504
Zero-point energy: 806 kJ/mol
Entropy at 298.15 K (vibrations below 60 cm^-1 counted as 60): 433.0 J/(mol K)
Rotational constants (GHz): 1.360, 0.830, 0.723